## Isomers, computed (gas phase, 298.15 K, from a machine-learned potential, ±1.1 kJ/mol)

### C8H11BrO2

isomer,ΔH relative to the lowest isomer listed (kJ/mol)
C=C[C@@H](Br)OC/C=C/C(C)=O,0.0
C=C[C@@H](Br)OC/C=C\C(C)=O,1.4

### C13H20ClN5O2

isomer,ΔH relative to the lowest isomer listed (kJ/mol)
NNc1ncc([C@@H](O)[C@]23NCCCC[C@H]2CCO3)nc1Cl,0.0
NNc1ncc([C@@H](O)[C@@]23NCCCC[C@@H]2CCO3)nc1Cl,14.5
NNc1ncc([C@@H](O)[C@]23NCCCC[C@@H]2CCO3)nc1Cl,16.8
NNc1ncc([C@@H](O)[C@@]23NCCCC[C@H]2CCO3)nc1Cl,20.7

### C12H13NO3

isomer,ΔH relative to the lowest isomer listed (kJ/mol)
CC(=O)C[C@@H]1C[C@@H]1c1ccc([N+](=O)[O-])cc1,0.0
CC(=O)C[C@@H]1C[C@H]1c1ccc([N+](=O)[O-])cc1,0.9

### C13H22O2S

isomer,ΔH relative to the lowest isomer listed (kJ/mol)
COC(=O)[C@@H]1CC[C@@H]2CS[C@@H](C(C)(C)C)[C@@H]21,0.0
COC(=O)[C@@H]1CC[C@@H]2CS[C@H](C(C)(C)C)[C@H]21,15.8
COC(=O)[C@@H]1CC[C@@H]2CS[C@@H](C(C)(C)C)[C@H]21,28.6
COC(=O)[C@@H]1CC[C@@H]2CS[C@H](C(C)(C)C)[C@@H]21,32.8

### C7H9NOSSi

isomer,ΔH relative to the lowest isomer listed (kJ/mol)
O=C(C[SiH3])/N=C/c1cccs1,0.0
O=C(C[SiH3])/N=C\c1cccs1,13.7

### C12H18N6O3S2

isomer,ΔH relative to the lowest isomer listed (kJ/mol)
O=C(O)[C@@H](Sc1nncs1)[C@@H]1CC[C@@H]2NCNC[C@]2(/C=N/O)N1,0.0
O=C(O)[C@@H](Sc1nncs1)[C@@H]1CC[C@H]2NCNC[C@@]2(/C=N\O)N1,8.6
O=C(O)[C@@H](Sc1nncs1)[C@@H]1CC[C@@H]2NCNC[C@@]2(/C=N/O)N1,9.9
O=C(O)[C@@H](Sc1nncs1)[C@@H]1CC[C@@H]2NCNC[C@]2(/C=N\O)N1,12.5